Calculated conformers (gas phase, atoms numbered as in the SMILES, hydrogens last, ±0.4 kJ/mol):

CCO/C(=C\c1ccccc1)c1ccon1:

| conformer | shape | energy above the lowest (kJ/mol) |
| --- | --- | --- |
| 1 | C1-C2-O3-C4 71°; C2-O3-C4-C5 -117°; C4-C5-C6-C7 163°; O3-C4-C12-C13 27° | 0.0 |
| 2 | C1-C2-O3-C4 -175°; C2-O3-C4-C5 -107°; C4-C5-C6-C7 171°; O3-C4-C12-C13 20° | 0.0 |
| 3 | C1-C2-O3-C4 -177°; C2-O3-C4-C5 -92°; C4-C5-C6-C7 165°; O3-C4-C12-C13 14° | 0.1 |
| 4 | C1-C2-O3-C4 -173°; C2-O3-C4-C5 -109°; C4-C5-C6-C7 169°; O3-C4-C12-C13 -177° | 1.2 |
| 5 | C1-C2-O3-C4 71°; C2-O3-C4-C5 70°; C4-C5-C6-C7 24°; O3-C4-C12-C13 -3° | 3.6 |

CCO/C(=C\c1cnc(Cc2cccnc2)nc1C(=O)O)C(F)F:

| conformer | shape | energy above the lowest (kJ/mol) |
| --- | --- | --- |
| 1 | C1-C2-O3-C4 179°; C2-O3-C4-C5 -153°; C4-C5-C6-C7 -21°; N8-C9-C10-C11 92°; C9-C10-C11-C12 89°; hydrogen bond O21-H···N17 1.90 Å | 0.0 |
| 2 | C1-C2-O3-C4 102°; C2-O3-C4-C5 135°; C4-C5-C6-C7 25°; N8-C9-C10-C11 -95°; C9-C10-C11-C12 -89°; hydrogen bond O21-H···N17 1.90 Å | 9.1 |
| 3 | C1-C2-O3-C4 -66°; C2-O3-C4-C5 129°; C4-C5-C6-C7 33°; N8-C9-C10-C11 84°; C9-C10-C11-C12 82°; hydrogen bond O21-H···N17 1.92 Å | 9.3 |
| 4 | C1-C2-O3-C4 110°; C2-O3-C4-C5 141°; C4-C5-C6-C7 -34°; N8-C9-C10-C11 83°; C9-C10-C11-C12 87°; hydrogen bond O21-H···N17 1.92 Å | 11.6 |
| 5 | C1-C2-O3-C4 78°; C2-O3-C4-C5 64°; C4-C5-C6-C7 33°; N8-C9-C10-C11 -132°; C9-C10-C11-C12 -93°; hydrogen bond O21-H···N17 1.92 Å | 12.1 |

CCO/C(=N/[C@@H]1CCc2oc(NC(C)=O)cc2C1)c1nnns1:

| conformer | shape | energy above the lowest (kJ/mol) |
| --- | --- | --- |
| 1 | C1-C2-O3-C4 178°; C2-O3-C4-N5 1°; C4-N5-C6-C7 -89°; O10-C11-N12-C13 -179°; C11-N12-C13-C14 180° | 0.0 |
| 2 | C1-C2-O3-C4 179°; C2-O3-C4-N5 -1°; C4-N5-C6-C7 -149°; O10-C11-N12-C13 -79°; C11-N12-C13-C14 -7° | 4.9 |
| 3 | C1-C2-O3-C4 180°; C2-O3-C4-N5 0°; C4-N5-C6-C7 -153°; O10-C11-N12-C13 78°; C11-N12-C13-C14 8° | 5.7 |
| 4 | C1-C2-O3-C4 82°; C2-O3-C4-N5 0°; C4-N5-C6-C7 -145°; O10-C11-N12-C13 -77°; C11-N12-C13-C14 -6° | 6.7 |
| 5 | C1-C2-O3-C4 180°; C2-O3-C4-N5 1°; C4-N5-C6-C7 58°; O10-C11-N12-C13 179°; C11-N12-C13-C14 -179° | 22.0 |

CCO/C(=N/[C@@H]1CN[C@@H](C(C)=O)C1)[C@@H]1CCCC[C@@H](C(=O)O)C1:

| conformer | shape | energy above the lowest (kJ/mol) |
| --- | --- | --- |
| 1 | C1-C2-O3-C4 -179°; C2-O3-C4-N5 -2°; C4-N5-C6-C7 -158°; N8-C9-C10-C11 -161°; O3-C4-C14-C15 57°; hydrogen bond N8-H···O12 2.21 Å; hydrogen bond O22-H···O12 1.98 Å | 0.0 |
| 2 | C1-C2-O3-C4 -178°; C2-O3-C4-N5 -1°; C4-N5-C6-C7 -165°; N8-C9-C10-C11 -41°; O3-C4-C14-C15 52° | 8.4 |
| 3 | C1-C2-O3-C4 -176°; C2-O3-C4-N5 -4°; C4-N5-C6-C7 -158°; N8-C9-C10-C11 -161°; O3-C4-C14-C15 70°; hydrogen bond N8-H···O12 2.16 Å | 12.4 |
| 4 | C1-C2-O3-C4 180°; C2-O3-C4-N5 -1°; C4-N5-C6-C7 -141°; N8-C9-C10-C11 25°; O3-C4-C14-C15 86° | 15.4 |
| 5 | C1-C2-O3-C4 179°; C2-O3-C4-N5 -1°; C4-N5-C6-C7 -102°; N8-C9-C10-C11 -73°; O3-C4-C14-C15 83° | 15.9 |

CCO/C(=N/[C@@H]1CN[C@@H](C(C)=O)C1)[C@@H]1CCCC[C@H](C(=O)O)C1:

| conformer | shape | energy above the lowest (kJ/mol) |
| --- | --- | --- |
| 1 | C1-C2-O3-C4 -179°; C2-O3-C4-N5 -1°; C4-N5-C6-C7 -84°; N8-C9-C10-C11 -163°; O3-C4-C14-C15 56°; hydrogen bond N8-H···O12 2.14 Å | 0.0 |
| 2 | C1-C2-O3-C4 82°; C2-O3-C4-N5 1°; C4-N5-C6-C7 -85°; N8-C9-C10-C11 -163°; O3-C4-C14-C15 55°; hydrogen bond N8-H···O12 2.15 Å | 3.7 |
| 3 | C1-C2-O3-C4 -180°; C2-O3-C4-N5 -1°; C4-N5-C6-C7 -163°; N8-C9-C10-C11 -168°; O3-C4-C14-C15 60°; hydrogen bond N8-H···O12 2.18 Å | 9.2 |
| 4 | C1-C2-O3-C4 82°; C2-O3-C4-N5 0°; C4-N5-C6-C7 -163°; N8-C9-C10-C11 -164°; O3-C4-C14-C15 59°; hydrogen bond N8-H···O12 2.19 Å | 9.8 |
| 5 | C1-C2-O3-C4 179°; C2-O3-C4-N5 1°; C4-N5-C6-C7 -164°; N8-C9-C10-C11 -68°; O3-C4-C14-C15 71° | 10.4 |

CCO/C(=N\O)C1CNNC1:

| conformer | shape | energy above the lowest (kJ/mol) |
| --- | --- | --- |
| 1 | C1-C2-O3-C4 151°; C2-O3-C4-N5 41°; C4-N5-O6-H17 179°; O3-C4-C7-C8 55° | 0.0 |
| 2 | C1-C2-O3-C4 55°; C2-O3-C4-N5 35°; C4-N5-O6-H17 179°; O3-C4-C7-C8 56° | 0.6 |